Reaction thermochemistry, computed (gas phase, 298.15 K, ±3 kJ/mol)

| reaction | type | ΔH (kJ/mol) | ΔG (kJ/mol) | log10 K |
| --- | --- | --- | --- | --- |
| NS(=O)(=O)C1CSCO1 + ClCl ⇌ NS(=O)(=O)C1(Cl)CSCO1 + Cl | chlorination of a saturated carbon | -121.4 | -117.9 | 20.7 |
| NS(=O)(=O)C1CSCO1 + OO ⇌ NS(=O)(=O)C1CS(=O)CO1 + O | oxidation of the sulfur atom with hydrogen peroxide | -214.1 | -205.3 | 36.0 |
| NS(=O)(=O)C1CSCO1 + ClCl ⇌ NS(=O)(=O)C1OCSC1Cl + Cl | chlorination of a saturated carbon | -106.1 | -104.0 | 18.2 |
| C1CC2OCOC2O1 + ClCl ⇌ ClC1CC2OCOC2O1 + Cl | chlorination of a saturated carbon | -134.3 | -132.3 | 23.2 |
| C1CC2OCOC2O1 + ClCl ⇌ ClC12CCOC1OCO2 + Cl | chlorination of a saturated carbon | -136.0 | -133.0 | 23.3 |
| CCCC=CCC(=O)O + ClCl ⇌ O=C(O)CC=CCCCCl + Cl | chlorination of a saturated carbon | -121.7 | -117.1 | 20.5 |
| CCCC=CCC(=O)O + ClCl ⇌ CC(Cl)CC=CCC(=O)O + Cl | chlorination of a saturated carbon | -133.9 | -130.2 | 22.8 |
| CCCC=CCC(=O)O + Cl ⇌ CCCCC(Cl)CC(=O)O | addition of hydrogen chloride to the C=C bond | -64.3 | -15.5 | 2.7 |
| CCCC=CCC(=O)O + C ⇌ CCC=CCCC + O=CO | exchange of groups with methane | 38.9 | 30.0 | -5.2 |
| CCCC=CCC(=O)O + BrBr ⇌ CCCC(Br)C(Br)CC(=O)O | addition of bromine to the C=C bond | -122.6 | -70.8 | 12.4 |
| CCCC=CCC(=O)O ⇌ CC=CCCC + O=C=O | loss of carbon dioxide | -31.2 | -76.0 | 13.3 |
| CCCC=CCC(=O)O + O ⇌ CCCCC(O)CC(=O)O | addition of water to the C=C bond | -44.4 | 8.0 | -1.4 |
| CCCC=CCC(=O)O + [H][H] ⇌ CCCCCCC(=O)O | hydrogenation of the C=C bond | -118.5 | -78.9 | 13.8 |
| C=COC(C=C)P(C)C + C=CC=C ⇌ C=COC(C1CC=CCC1)P(C)C | Diels-Alder reaction with 1,3-butadiene | -160.4 | -100.8 | 17.7 |
| C=COC(C=C)P(C)C + Cl ⇌ C=CC(OC(C)Cl)P(C)C | addition of hydrogen chloride to the C=C bond | -78.9 | -34.6 | 6.1 |
| C=COC(C=C)P(C)C + ClCl ⇌ C=COC(C=C)P(C)CCl + Cl | chlorination of a saturated carbon | -107.4 | -104.8 | 18.4 |
| C=COC(C=C)P(C)C + [H][H] ⇌ C=COC(CC)P(C)C | hydrogenation of the C=C bond | -121.3 | -85.9 | 15.0 |
| C=COC(C=C)P(C)C + C ⇌ C=CC + C=COCP(C)C | exchange of groups with methane | 19.3 | 9.0 | -1.6 |
| C=COC(C=C)P(C)C + BrBr ⇌ C=COC(C(Br)CBr)P(C)C | addition of bromine to the C=C bond | -111.0 | -63.8 | 11.2 |
| C=COC(C=C)P(C)C + ClCl ⇌ C=COC(Cl)(C=C)P(C)C + Cl | chlorination of a saturated carbon | -127.4 | -124.9 | 21.9 |
| C=COC(C=C)P(C)C + Br ⇌ C=CC(OCCBr)P(C)C | addition of hydrogen bromide to the C=C bond | -55.9 | -11.1 | 1.9 |